Conformers of CCc1ccc2nc(C(C)C)[nH]c2c1 (calculated, isolated molecules, atoms numbered as in the SMILES, hydrogens last, ±0.004 eV):

conformer  shape                                 relative energy (eV)
1          C1-C2-C3-C4 79°; N7-C8-C9-C10 38°     0.000
2          C1-C2-C3-C4 -81°; N7-C8-C9-C10 28°    0.000
3          C1-C2-C3-C4 79°; N7-C8-C9-C10 68°     0.002
4          C1-C2-C3-C4 81°; N7-C8-C9-C10 -106°   0.011
5          C1-C2-C3-C4 -152°; N7-C8-C9-C10 114°  0.047